**Computed tautomeric equilibria (gas phase, 298.15 K, ±0.4 kcal/mol)**

tautomer A	tautomer B	ΔH (A to B) (kcal/mol)	ΔG (A to B) (kcal/mol)
COC(=O)CCS(C)=O	COC(O)=CCS(C)=O	18.0	18.6